A distorted molecule, calculated positions (bohr), displacements from the relaxed shape (bohr), forces (hartree/bohr, ±0.00018) and work on the way back, half of force times distance (hartree). Atoms in the order of the SMILES, hydrogens last

# C=CC[C@@H]1C=CCC[C@@H]1CC(=O)O

atom x y z dx dy dz Fx Fy Fz work
C1 2.538 -4.879 3.765 -0.025 -0.014 -0.013 0.0398 -0.0054 0.0058 0.0005
C2 0.230 -4.415 3.036 0.021 -0.013 0.021 -0.0378 0.0040 -0.0316 0.0008
C3 -0.596 -4.049 0.247 -0.033 -0.049 -0.078 0.0232 0.0401 0.0462 0.0032
C4 -2.052 -1.523 -0.067 -0.046 -0.008 0.002 0.0463 -0.0010 -0.0246 0.0011
C5 -2.738 -1.191 -2.837 0.047 0.054 -0.042 -0.0092 -0.0416 0.0297 0.0020
C6 -2.895 0.973 -3.985 0.020 0.010 0.023 -0.0014 0.0368 -0.0417 0.0003
C7 -2.285 3.436 -2.747 0.058 -0.009 0.018 -0.0331 0.0141 0.0014 0.0010
C8 -2.188 3.128 0.140 -0.050 -0.050 0.041 0.0218 0.0110 -0.0094 0.0010
C9 -0.638 0.826 0.902 -0.046 -0.023 0.054 0.0198 -0.0028 -0.0296 0.0012
C10 2.127 0.920 -0.162 0.032 -0.046 0.027 -0.0234 0.0323 -0.0168 0.0013
C11 3.627 3.174 0.803 0.057 -0.003 -0.005 -0.0428 -0.0152 0.0271 0.0013
O12 3.152 4.310 2.738 0.005 -0.008 0.008 0.0047 -0.0016 -0.0063 0.0000
O13 5.522 3.734 -0.659 -0.031 -0.011 0.040 0.0279 0.0086 -0.0201 0.0009
H14 3.028 -5.119 5.735 0.015 0.020 -0.016 -0.0016 -0.0001 0.0005 0.0000
H15 4.130 -5.024 2.444 0.024 -0.030 0.006 -0.0086 0.0006 0.0034 0.0001
H16 -1.264 -4.300 4.441 0.022 -0.013 0.026 0.0003 0.0008 -0.0013 0.0000
H17 1.074 -4.076 -0.905 -0.020 0.005 -0.001 0.0075 -0.0011 -0.0086 0.0001
H18 -1.783 -5.506 -0.291 0.022 0.036 -0.024 -0.0247 -0.0325 -0.0121 0.0007
H19 -3.661 -1.695 1.039 0.069 -0.045 -0.036 -0.0377 -0.0030 0.0195 0.0016
H20 -3.297 -2.933 -3.773 -0.042 0.036 0.025 0.0022 0.0023 -0.0031 0.0000
H21 -3.438 1.073 -6.014 0.015 0.085 -0.030 0.0043 -0.0035 0.0164 0.0004
H22 -0.580 4.264 -3.576 0.014 0.043 -0.020 0.0011 -0.0013 0.0046 0.0001
H23 -3.865 4.823 -3.222 -0.052 0.012 0.018 0.0198 -0.0151 0.0048 0.0006
H24 -4.052 2.962 0.943 -0.021 -0.007 0.053 -0.0093 -0.0013 -0.0006 -0.0001
H25 -1.335 4.824 0.925 -0.017 -0.049 -0.006 -0.0004 0.0016 0.0043 0.0000
H26 -0.386 0.801 2.888 0.070 0.018 -0.016 -0.0037 -0.0032 0.0224 0.0003
H27 2.175 1.007 -2.261 0.037 0.004 -0.013 -0.0013 -0.0037 0.0131 0.0001
H28 3.148 -0.685 0.415 -0.011 0.020 0.024 0.0125 -0.0231 0.0068 0.0002
H29 6.380 5.114 0.160 -0.055 0.002 0.035 0.0039 0.0033 -0.0003 0.0001

Sum of the work: 0.0188 hartree. Energy above the relaxed shape: 0.0185 hartree